# Enthalpies of homolysis (computed, isolated molecules, 298.15 K, machine-learned potential, ±0.5 kcal/mol)

## CC(=O)C(O)CCO

bond: radicals formed; enthalpy of homolysis (kcal/mol)
C-C: CC(=O)[CH]O + [CH2]CO; 73.8
C-H: CC(=O)[C](O)CCO + hydrogen atom, [H]; 80.1
C-C: acetyl radical, C[C]=O + O[CH]CCO; 80.6
C-C: methyl radical, [CH3] + O=[C]C(O)CCO; 87.9
C-C: [CH2]C(O)C(C)=O + [CH2]O; 88.8
C-O: CC(=O)[CH]CCO + hydroxyl radical, [OH]; 89.4
C-H: CC(=O)C(O)C[CH]O + hydrogen atom, [H]; 95.5
C-O: [CH2]CC(O)C(C)=O + hydroxyl radical, [OH]; 95.5
C-H: [CH2]C(=O)C(O)CCO + hydrogen atom, [H]; 97.2
C-H: CC(=O)C(O)[CH]CO + hydrogen atom, [H]; 100.4
O-H: CC(=O)C(O)CC[O] + hydrogen atom, [H]; 105.4
O-H: CC(=O)C([O])CCO + hydrogen atom, [H]; 108.6

## CC(C)(C)NC(=O)O

C-C: methyl radical, [CH3] + C[C](C)NC(=O)O; 85.3
C-N: tert-butyl radical, C[C](C)C + [NH]C(=O)O; 96.1
C-N: CC(C)(C)[NH] + O=[C]O; 101.4
C-H: [CH2]C(C)(C)NC(=O)O + hydrogen atom, [H]; 103.4
C-O: CC(C)(C)N[C]=O + hydroxyl radical, [OH]; 108.4
N-H: CC(C)(C)[N]C(=O)O + hydrogen atom, [H]; 108.5
O-H: CC(C)(C)NC([O])=O + hydrogen atom, [H]; 109.9

## CCN(O)c1nnsn1

N-O: CC[N]c1nnsn1 + hydroxyl radical, [OH]; 54.5
C-N: ethyl radical, [CH2]C + O[N]c1nnsn1; 67.3
O-H: CCN([O])c1nnsn1 + hydrogen atom, [H]; 75.1
C-C: methyl radical, [CH3] + [CH2]N(O)c1nnsn1; 84.9
C-N: CC[N]O + [c]1nnsn1; 88.1
C-H: C[CH]N(O)c1nnsn1 + hydrogen atom, [H]; 94.4
C-H: [CH2]CN(O)c1nnsn1 + hydrogen atom, [H]; 102.8

## O=C1NC(=O)C(S)N1

C-S: O=C1[CH]NC(=O)N1 + sulfanyl radical, [SH]; 58.2
C-H: O=C1N[C](S)C(=O)N1 + hydrogen atom, [H]; 79.8
S-H: O=C1NC(=O)C([S])N1 + hydrogen atom, [H]; 88.2
N-H: O=C1[N]C(S)C(=O)N1 + hydrogen atom, [H]; 107.5
N-H: O=C1[N]C(=O)C(S)N1 + hydrogen atom, [H]; 119.9

## CSCCCCC1CC1

C-S: C[S] + [CH2]CCCC1CC1; 72.7
C-S: methyl radical, [CH3] + [S]CCCCC1CC1; 73.0
C-C: [CH2]SC + [CH2]CCC1CC1; 81.4
C-C: [CH2]CCSC + [CH2]C1CC1; 86.2
C-C: [CH2]CSC + [CH2]CC1CC1; 88.0
C-H: CS[CH]CCCC1CC1 + hydrogen atom, [H]; 93.0
C-H: [CH2]SCCCCC1CC1 + hydrogen atom, [H]; 93.1
C-H: CSCCC[CH]C1CC1 + hydrogen atom, [H]; 96.7
C-H: CSC[CH]CCC1CC1 + hydrogen atom, [H]; 97.5
C-C: [CH2]CCCSC + [CH]1CC1; 98.3
C-H: CSCC[CH]CC1CC1 + hydrogen atom, [H]; 99.0
C-H: CSCCCC[C]1CC1 + hydrogen atom, [H]; 106.0
C-H: CSCCCCC1[CH]C1 + hydrogen atom, [H]; 108.7

## O=[N+]([O-])c1snnc1F

C-N: O=[N+][O-] + Fc1[c]snn1; 66.8
C-F: O=[N+]([O-])c1[c]nns1 + fluorine atom, [F]; 125.6